## Enthalpies of homolysis (calculated, isolated molecules, 298.15 K, from a machine-learned potential, ±2 kJ/mol)

### COc1cccc(CO)c1

bond	radicals formed	enthalpy of homolysis (kJ/mol)
C-O	methyl radical ([CH3]) + [O]c1cccc(CO)c1	273
C-O	[CH2]c1cccc(OC)c1 + hydroxyl radical ([OH])	341
C-H	COc1cccc([CH]O)c1 + hydrogen atom ([H])	348
C-H	[CH2]Oc1cccc(CO)c1 + hydrogen atom ([H])	409
C-C	COc1c[c]ccc1 + [CH2]O	415
C-O	methoxy radical (C[O]) + OCc1c[c]ccc1	427
O-H	COc1cccc(C[O])c1 + hydrogen atom ([H])	439
C-H	COc1c[c]cc(CO)c1 + hydrogen atom ([H])	471
C-H	COc1[c]ccc(CO)c1 + hydrogen atom ([H])	473
C-H	COc1[c]c(CO)ccc1 + hydrogen atom ([H])	474
C-H	COc1cc[c]c(CO)c1 + hydrogen atom ([H])	476

### C#CN1CCC(Br)CC1

bond	radicals formed	enthalpy of homolysis (kJ/mol)
C-Br	C#CN1CC[CH]CC1 + bromine atom ([Br])	300
C-H	C#CN1[CH]CC(Br)CC1 + hydrogen atom ([H])	391
C-H	C#CN1C[CH]C(Br)CC1 + hydrogen atom ([H])	408
C-H	C#CN1CC[C](Br)CC1 + hydrogen atom ([H])	408
C-H	[C]#CN1CCC(Br)CC1 + hydrogen atom ([H])	474
C-N	[C]#C + BrC1CC[N]CC1	481

### NCc1cnc(F)cn1

bond	radicals formed	enthalpy of homolysis (kJ/mol)
C-N	amino radical ([NH2]) + [CH2]c1cnc(F)cn1	309
C-H	N[CH]c1cnc(F)cn1 + hydrogen atom ([H])	317
C-C	[CH2]N + Fc1cn[c]cn1	391
N-H	[NH]Cc1cnc(F)cn1 + hydrogen atom ([H])	415
C-H	NCc1cnc(F)[c]n1 + hydrogen atom ([H])	451
C-H	NCc1[c]nc(F)cn1 + hydrogen atom ([H])	452
C-F	NCc1cn[c]cn1 + fluorine atom ([F])	520

### C1OCC(C2CC2)O1

bond	radicals formed	enthalpy of homolysis (kJ/mol)
C-H	C1OC[C](C2CC2)O1 + hydrogen atom ([H])	391
C-H	[CH]1OCC(C2CC2)O1 + hydrogen atom ([H])	391
C-H	[CH]1OCOC1C1CC1 + hydrogen atom ([H])	402
C-C	[CH]1COCO1 + [CH]1CC1	402
C-H	C1OCC([C]2CC2)O1 + hydrogen atom ([H])	449
C-H	[CH]1CC1C1COCO1 + hydrogen atom ([H])	455